Computed proton affinities (isolated molecules, 298.15 K, from a machine-learned potential, ±0.5 kcal/mol):

Nc1ccc(Br)cc1O:

ion formed           atom  proton affinity (kcal/mol)
[NH3+]c1ccc(Br)cc1O  N     210.8

C=CC(Br)SC=CN(C)C:

ion formed             atom  proton affinity (kcal/mol)
C=CC(Br)SC=C[NH+](C)C  N     222.7
C=CC(Br)[SH+]C=CN(C)C  S     211.3

CN(C[N+](=O)[O-])C(=O)CF:

ion formed                    atom  proton affinity (kcal/mol)
CN(C[N+](=O)[O-])C(=[OH+])CF  O     201.0

OCCn1ncnn1:

ion formed      atom  proton affinity (kcal/mol)
OCCn1nc[nH+]n1  N     209.1
OCCn1ncn[nH+]1  N     201.4
OCCn1nnc[nH+]1  N     200.5

Nc1ccc2ccc(O)cc2n1:

ion formed               atom  proton affinity (kcal/mol)
Nc1ccc2ccc(O)cc2[nH+]1   N     233.2
[NH3+]c1ccc2ccc(O)cc2n1  N     211.1
Nc1ccc2ccc([OH2+])cc2n1  O     183.2

CC(C)CC#CCS:

ion formed        atom  proton affinity (kcal/mol)
CC(C)CC#CC[SH2+]  S     190.4

CN(C)C(CC#N)CCC#N:

ion formed             atom  proton affinity (kcal/mol)
C[NH+](C)C(CC#N)CCC#N  N     221.5
CN(C)C(CC#[NH+])CCC#N  N     194.9
CN(C)C(CC#N)CCC#[NH+]  N     192.0